**Bond strengths, computed (isolated molecules, 298.15 K, from a machine-learned potential, ±0.02 eV)**

O=S(=O)(CBr)NCC1CC1:

bond: radicals formed; bond dissociation enthalpy (eV)
C-Br: [CH2]S(=O)(=O)NCC1CC1 + [Br]; 3.003
C-S: O=[S](=O)NCC1CC1 + [CH2]Br; 3.042
N-S: O=[S](=O)CBr + [NH]CC1CC1; 3.383
C-N: [NH]S(=O)(=O)CBr + [CH2]C1CC1; 3.871
C-H: O=S(=O)(CBr)N[CH]C1CC1 + [H]; 4.080
C-C: [CH2]NS(=O)(=O)CBr + [CH]1CC1; 4.135
C-H: O=S(=O)([CH]Br)NCC1CC1 + [H]; 4.287
N-H: O=S(=O)(CBr)[N]CC1CC1 + [H]; 4.442
C-H: O=S(=O)(CBr)NC[C]1CC1 + [H]; 4.674
C-H: O=S(=O)(CBr)NCC1[CH]C1 + [H]; 4.733

O=S(=O)(CBr)NCCc1ccccc1:

C-Br: [CH2]S(=O)(=O)NCCc1ccccc1 + [Br]; 3.002
C-S: O=[S](=O)NCCc1ccccc1 + [CH2]Br; 3.042
C-C: [CH2]NS(=O)(=O)CBr + [CH2]c1ccccc1; 3.249
N-S: O=[S](=O)CBr + [NH]CCc1ccccc1; 3.415
C-H: O=S(=O)(CBr)NC[CH]c1ccccc1 + [H]; 3.960
C-N: [NH]S(=O)(=O)CBr + [CH2]Cc1ccccc1; 4.039
C-H: O=S(=O)(CBr)N[CH]Cc1ccccc1 + [H]; 4.174
C-H: O=S(=O)([CH]Br)NCCc1ccccc1 + [H]; 4.274
N-H: O=S(=O)(CBr)[N]CCc1ccccc1 + [H]; 4.473
C-C: [CH2]CNS(=O)(=O)CBr + [c]1ccccc1; 4.571
C-H: O=S(=O)(CBr)NCCc1[c]cccc1 + [H]; 4.866
C-H: O=S(=O)(CBr)NCCc1cc[c]cc1 + [H]; 4.882
C-H: O=S(=O)(CBr)NCCc1c[c]ccc1 + [H]; 4.884

O=S(=O)(CBr)NCCl:

C-Br: [CH2]S(=O)(=O)NCCl + [Br]; 2.976
C-S: O=[S](=O)NCCl + [CH2]Br; 3.079
N-S: O=[S](=O)CBr + [NH]CCl; 3.348
C-Cl: [CH2]NS(=O)(=O)CBr + [Cl]; 3.505
C-N: [NH]S(=O)(=O)CBr + [CH2]Cl; 3.917
C-H: O=S(=O)(CBr)N[CH]Cl + [H]; 4.211
C-H: O=S(=O)([CH]Br)NCCl + [H]; 4.295
N-H: O=S(=O)(CBr)[N]CCl + [H]; 4.639

O=S(=O)(CBr)NCS:

C-Br: [CH2]S(=O)(=O)NCS + [Br]; 2.972
C-S: [CH2]NS(=O)(=O)CBr + [SH]; 3.039
C-S: O=[S](=O)NCS + [CH2]Br; 3.077
N-S: O=[S](=O)CBr + [NH]CS; 3.302
C-N: [NH]S(=O)(=O)CBr + [CH2]S; 3.664
S-H: O=S(=O)(CBr)NC[S] + [H]; 3.840
C-H: O=S(=O)(CBr)N[CH]S + [H]; 4.019
C-H: O=S(=O)([CH]Br)NCS + [H]; 4.300
N-H: O=S(=O)(CBr)[N]CS + [H]; 4.412

O=S(=O)(CBr)NCc1ccccc1:

C-Br: [CH2]S(=O)(=O)NCc1ccccc1 + [Br]; 3.017
C-S: O=[S](=O)NCc1ccccc1 + [CH2]Br; 3.067
N-S: O=[S](=O)CBr + [NH]Cc1ccccc1; 3.416
C-N: [NH]S(=O)(=O)CBr + [CH2]c1ccccc1; 3.458
C-H: O=S(=O)(CBr)N[CH]c1ccccc1 + [H]; 3.684
C-C: [CH2]NS(=O)(=O)CBr + [c]1ccccc1; 4.305
C-H: O=S(=O)([CH]Br)NCc1ccccc1 + [H]; 4.333
N-H: O=S(=O)(CBr)[N]Cc1ccccc1 + [H]; 4.492
C-H: O=S(=O)(CBr)NCc1[c]cccc1 + [H]; 4.889
C-H: O=S(=O)(CBr)NCc1c[c]ccc1 + [H]; 4.900
C-H: O=S(=O)(CBr)NCc1cc[c]cc1 + [H]; 4.905

O=S(=O)(CC(F)(F)F)NCBr:

C-Br: [CH2]NS(=O)(=O)CC(F)(F)F + [Br]; 2.898
C-S: O=[S](=O)NCBr + [CH2]C(F)(F)F; 3.111
N-S: O=[S](=O)CC(F)(F)F + [NH]CBr; 3.338
C-N: [NH]S(=O)(=O)CC(F)(F)F + [CH2]Br; 3.955
C-C: [CH2]S(=O)(=O)NCBr + F[C](F)F; 4.184
C-H: O=S(=O)(CC(F)(F)F)N[CH]Br + [H]; 4.233
C-H: O=S(=O)([CH]C(F)(F)F)NCBr + [H]; 4.491
N-H: O=S(=O)(CC(F)(F)F)[N]CBr + [H]; 4.653
C-F: O=S(=O)(C[C](F)F)NCBr + [F]; 5.412

O=S(=O)(CC(F)(F)F)NCC(F)(F)F:

C-S: O=[S](=O)NCC(F)(F)F + [CH2]C(F)(F)F; 3.083
N-S: O=[S](=O)CC(F)(F)F + [NH]CC(F)(F)F; 3.310
C-N: [NH]S(=O)(=O)CC(F)(F)F + [CH2]C(F)(F)F; 3.937
C-C: [CH2]NS(=O)(=O)CC(F)(F)F + F[C](F)F; 4.059
C-C: [CH2]S(=O)(=O)NCC(F)(F)F + F[C](F)F; 4.176
C-H: O=S(=O)(CC(F)(F)F)N[CH]C(F)(F)F + [H]; 4.215
C-H: O=S(=O)([CH]C(F)(F)F)NCC(F)(F)F + [H]; 4.491
N-H: O=S(=O)(CC(F)(F)F)[N]CC(F)(F)F + [H]; 4.509
C-F: O=S(=O)(C[C](F)F)NCC(F)(F)F + [F]; 5.412
C-F: O=S(=O)(CC(F)(F)F)NC[C](F)F + [F]; 5.522

O=S(=O)(CC(F)(F)F)NCC1CC1:

C-S: O=[S](=O)NCC1CC1 + [CH2]C(F)(F)F; 3.068
N-S: O=[S](=O)CC(F)(F)F + [NH]CC1CC1; 3.359
C-N: [NH]S(=O)(=O)CC(F)(F)F + [CH2]C1CC1; 3.861
C-H: O=S(=O)(CC(F)(F)F)N[CH]C1CC1 + [H]; 4.066
C-C: [CH2]NS(=O)(=O)CC(F)(F)F + [CH]1CC1; 4.126
C-C: [CH2]S(=O)(=O)NCC1CC1 + F[C](F)F; 4.209
N-H: O=S(=O)(CC(F)(F)F)[N]CC1CC1 + [H]; 4.438
C-H: O=S(=O)([CH]C(F)(F)F)NCC1CC1 + [H]; 4.490
C-H: O=S(=O)(CC(F)(F)F)NC[C]1CC1 + [H]; 4.688
C-H: O=S(=O)(CC(F)(F)F)NCC1[CH]C1 + [H]; 4.738
C-F: O=S(=O)(C[C](F)F)NCC1CC1 + [F]; 5.412